Bond dissociation enthalpy by substituent (computed, isolated molecules, 298.15 K, from a machine-learned potential, ±3 kJ/mol)

substituent: molecule; product; bond dissociation enthalpy (kJ/mol)
mercapto: COc1ccc(C2CCC=C2S)cc1; COc1ccc(C2C[CH]C=C2S)cc1 + [H]; 348.5
dimethylamino: COc1ccc(C2CCC=C2N(C)C)cc1; COc1ccc(C2C[CH]C=C2N(C)C)cc1 + [H]; 351.0
fluoromethyl: COc1ccc(C2CCC=C2CF)cc1; COc1ccc(C2C[CH]C=C2CF)cc1 + [H]; 351.6
methoxymethyl: COCC1=CCCC1c1ccc(OC)cc1; COCC1=C[CH]CC1c1ccc(OC)cc1 + [H]; 352.8
H: COc1ccc(C2C=CCC2)cc1; COc1ccc(C2C=C[CH]C2)cc1 + [H]; 354.5
ethyl: CCC1=CCCC1c1ccc(OC)cc1; CCC1=C[CH]CC1c1ccc(OC)cc1 + [H]; 354.7
fluoro: COc1ccc(C2CCC=C2F)cc1; COc1ccc(C2C[CH]C=C2F)cc1 + [H]; 359.6